**Geometry of NS(=O)(=O)c1noc2c1C[C@H]1CCO[C@H]1C2, C9H12N2O4S (computed, isolated molecules, Å, at the energy minimum)**

Rotational constants (GHz): 1.009, 0.313, 0.267

28
NS(=O)(=O)c1noc2c1C[C@H]1CCO[C@H]1C2 C9H12N2O4S
C 0.2950 0.3849 -2.2627
H -0.0321 1.2758 -2.7986
H -1.1525 -1.0881 -2.8232
O 2.4907 -0.5593 2.9531
H 4.0426 1.5735 2.6907
C -0.9230 -0.4749 -1.9425
C -0.8530 -1.3959 -0.7199
C 0.9917 0.7409 -1.0079
H -3.3664 0.1516 -0.1267
C 1.7254 0.9238 1.0130
H -1.1783 -0.1301 1.0108
N 3.1591 1.8000 3.1254
O 0.7870 1.1992 3.3747
H -0.0350 -1.4254 1.2838
H -2.6066 -2.0588 0.4161
S 1.9827 0.7533 2.7463
H -0.2368 -2.2714 -0.9250
O -2.0264 0.3727 -1.6540
H 0.9750 -0.1624 -2.9176
O 2.0219 1.6075 -0.9980
C -3.0188 -0.4179 -0.9871
C -0.3574 -0.6852 0.5512
H -3.8624 -0.5851 -1.6576
C 0.7448 0.2613 0.2315
C -2.3368 -1.7396 -0.5889
H -2.6072 -2.5340 -1.2829
H 2.8879 2.7633 2.9875
N 2.4890 1.7202 0.3084